Isomers, computed (isolated molecules, 298.15 K):

C14H24N6OS (±1.3 kJ/mol):

{"isomer": "CC(C)(C)c1ncnc(CO[C@H]2N[C@H]3N[C@@H](N)C[C@H]3CS2)n1", "delta_h_relative_to_the_lowest_isomer_listed_kj_per_mol": 0}
{"isomer": "CC(C)(C)c1ncnc(CO[C@H]2N[C@H]3N[C@H](N)C[C@@H]3CS2)n1", "delta_h_relative_to_the_lowest_isomer_listed_kj_per_mol": 2}
{"isomer": "CC(C)(C)c1ncnc(CO[C@H]2N[C@@H]3N[C@H](N)C[C@H]3CS2)n1", "delta_h_relative_to_the_lowest_isomer_listed_kj_per_mol": 3}
{"isomer": "CC(C)(C)c1ncnc(CO[C@H]2N[C@H]3N[C@@H](N)C[C@@H]3CS2)n1", "delta_h_relative_to_the_lowest_isomer_listed_kj_per_mol": 9}

C8H11NO2S (±2 kJ/mol):

{"isomer": "O=CN(CCO)Cc1cccs1", "delta_h_relative_to_the_lowest_isomer_listed_kj_per_mol": 0}
{"isomer": "COCN(C=O)Cc1cccs1", "delta_h_relative_to_the_lowest_isomer_listed_kj_per_mol": 31}
{"isomer": "COC[C@H](Cc1cccs1)N=O", "delta_h_relative_to_the_lowest_isomer_listed_kj_per_mol": 265}

C8H12O3 (±0.9 kJ/mol):

{"isomer": "CC[C@H](C=O)/C=C/C(=O)OC", "delta_h_relative_to_the_lowest_isomer_listed_kj_per_mol": 0}
{"isomer": "CC[C@H](C=O)/C=C\\C(=O)OC", "delta_h_relative_to_the_lowest_isomer_listed_kj_per_mol": 2}

C12H17ClN2O7S (±1.4 kJ/mol):

{"isomer": "CS(=O)(=O)[C@H]1[C@H](OCC=O)[C@H](O)O[C@@H](C#CCl)NC[C@@H]1C(N)=O", "delta_h_relative_to_the_lowest_isomer_listed_kj_per_mol": 0}
{"isomer": "CS(=O)(=O)[C@H]1[C@H](OCC=O)[C@@H](O)O[C@H](C#CCl)NC[C@H]1C(N)=O", "delta_h_relative_to_the_lowest_isomer_listed_kj_per_mol": 0}
{"isomer": "CS(=O)(=O)[C@H]1[C@H](OCC=O)[C@H](O)O[C@H](C#CCl)NC[C@@H]1C(N)=O", "delta_h_relative_to_the_lowest_isomer_listed_kj_per_mol": 5}
{"isomer": "CS(=O)(=O)[C@H]1[C@H](OCC=O)[C@@H](O)O[C@H](C#CCl)NC[C@@H]1C(N)=O", "delta_h_relative_to_the_lowest_isomer_listed_kj_per_mol": 6}